Calculated isomers (isolated molecules, 298.15 K, ±0.2 kcal/mol)

C12H14OS

isomer	relative enthalpy (kcal/mol)
C=CC/C=C/c1cccc([S@](C)=O)c1	0.0
C=CC/C=C\c1cccc([S@](C)=O)c1	0.9

C4H6N4O2

isomer	relative enthalpy (kcal/mol)
CO/C(=N/O)c1nnc[nH]1	0.0
CO/C(=N\O)c1nnc[nH]1	2.7

C8H15NO

isomer	relative enthalpy (kcal/mol)
C1CC[C@H]2NCOC[C@@H]2C1	0.0
C1CC[C@H]2NCOC[C@H]2C1	3.4